Acidities (computed, gas phase, 298.15 K, from a machine-learned potential, ±0.5 kcal/mol):

C=CC1CCN(CN)C1

ion formed	atom	deprotonation enthalpy (kcal/mol)
C=CC1CCN(C[NH-])C1	N	389.3

C=CC1CCN(S(C)(=O)=O)C1

ion formed	atom	deprotonation enthalpy (kcal/mol)
C=CC1CCN(S([CH2-])(=O)=O)C1	C	365.2

C=CN1CCC(C=O)C1

ion formed	atom	deprotonation enthalpy (kcal/mol)
C=CN1CC[C-](C=O)C1	C	358.1

C=CN1CCC(CN)C1

ion formed	atom	deprotonation enthalpy (kcal/mol)
C=CN1CCC(C[NH-])C1	N	389.1

C=CN1CCC(CO)C1

ion formed	atom	deprotonation enthalpy (kcal/mol)
C=CN1CCC(C[O-])C1	O	369.3